# Computed enthalpies of isomers (gas phase, 298.15 K)

## C7H7F3N2O2 (±3 kJ/mol)

| isomer | enthalpy above the lowest of these (kJ/mol) |
| --- | --- |
| COC(=O)n1cc(C(F)(F)F)nc1C | 0.0 |
| O[C@@H]1CO[C@H](C(F)(F)F)c2[nH]ncc21 | 130.1 |
| FC(F)(F)O[C@@H]1CNc2conc2C1 | 193.8 |
| ONCc1ncccc1OC(F)(F)F | 213.2 |
| NCOc1cc(C(F)(F)F)cnc1O | 52.1 |
| Nc1ccc(NO)c(OC(F)(F)F)c1 | 186.2 |
| OCCc1nccc(OC(F)(F)F)n1 | 38.4 |
| FC(F)(F)O[C@@H]1CCNc2cnoc21 | 196.2 |
| O=Cc1c(C(F)(F)F)cnn1CCO | 127.5 |
| COCc1ccnc(OC(F)(F)F)n1 | 89.9 |
| Nc1cnc(OC(F)(F)F)c(CO)c1 | 47.7 |
| CC(=O)Cc1cc(OC(F)(F)F)[nH]n1 | 102.8 |

## C15H13NO (±1.1 kJ/mol)

| isomer | enthalpy above the lowest of these (kJ/mol) |
| --- | --- |
| C#CC/C=C\OCC(=C)c1ccc(C#N)cc1 | 0.0 |
| C#CC/C=C/OCC(=C)c1ccc(C#N)cc1 | 5.0 |

## C9H9N3O (±2 kJ/mol)

| isomer | enthalpy above the lowest of these (kJ/mol) |
| --- | --- |
| CCOc1ccc2ncnnc2c1 | 167.8 |
| CCOc1cnc2cncnc2c1 | 77.7 |
| c1cnc(CNc2ccoc2)cn1 | 180.3 |
| O[C@@H](c1ccncn1)c1ccc[nH]1 | 79.0 |
| N#Cc1ccc(C(N)=O)c(CN)c1 | 0.0 |
| c1cncc(COc2ccn[nH]2)c1 | 166.1 |
| COc1cccc2nc(N)cnc12 | 58.5 |
| CC(=O)Nc1ccc2[nH]ncc2c1 | 27.8 |
| OCCc1nccc2nccnc12 | 68.0 |
| CCOc1cccc2nnncc12 | 235.3 |
| OCCc1ccc2nncnc2c1 | 154.8 |
| c1cnnc(COc2ccc[nH]2)c1 | 226.8 |

## C6H8O (±0.7 kJ/mol)

| isomer | enthalpy above the lowest of these (kJ/mol) |
| --- | --- |
| C#CC[C@@H]1C[C@H]1O | 1.4 |
| C#CC[C@@H]1C[C@@H]1O | 0.0 |

## C15H16O (±1.1 kJ/mol)

| isomer | enthalpy above the lowest of these (kJ/mol) |
| --- | --- |
| C#C[C@@H]1CCC(=O)[C@H](Cc2ccccc2)C1 | 1.9 |
| C#C[C@@H]1CCC(=O)[C@@H](Cc2ccccc2)C1 | 0.0 |

## C11H10O2S (±1 kJ/mol)

| isomer | enthalpy above the lowest of these (kJ/mol) |
| --- | --- |
| O=C(O)/C=C/C=C/C=C/c1cccs1 | 0.0 |
| O=C(O)/C=C/C=C\C=C\c1cccs1 | 6.5 |
| O=C(O)/C=C/C=C/C=C\c1cccs1 | 10.0 |
| O=C(O)/C=C/C=C\C=C/c1cccs1 | 19.3 |